Computed isomers (gas phase, 298.15 K):

C10H18O3 (±0.2 kcal/mol):

isomer: ΔH relative to the lowest isomer listed (kcal/mol)
COC(=O)[C@@H]1CCC[C@H](C(C)C)O1: 0.0
COC(=O)[C@@H]1CCC[C@@H](C(C)C)O1: 2.8

C7H17NOSi (±0.5 kcal/mol):

C[Si](C)(C)CCCC(N)=O: 0.0
CO/C(CC(C)C)=N/C[SiH3]: 57.8
C[Si](C)(C)[C@@H]1CCO[C@H]1N: 20.2
CCC(=N)OC[Si](C)(C)C: 22.8
CN(C)C(=O)C[Si](C)(C)C: 9.8
C[Si](C)(C)[C@@H](CN)CC=O: 25.2
C[Si](C)(C)[C@@H]1NCCCO1: 29.0
C=C[C@@](N)(O)C[Si](C)(C)C: 26.2
COC[N@@]1C[C@@H]1[Si](C)(C)C: 57.8
CN(C)[SiH2]OCC1CCC1: 31.9
C[Si](C)(C)N1CCCOC1: 13.3
CC(C)(C)CN(C=O)C[SiH3]: 40.8

C9H8F3N (±0.6 kcal/mol):

FC(F)(F)[C@@H]1C[C@H]1c1ccncc1: 9.7
C/N=C/c1ccc(C(F)(F)F)cc1: 0.0
FC(F)(F)[N@@]1C[C@@H]1c1ccccc1: 12.4